Geometry and vibrations, computed (isolated molecules, Å, at the energy minimum):

O=C(O)CC/N=C\c1ccc([N+](=O)[O-])cc1, C10H10N2O4:

Harmonic vibrations (cm^-1): 20, 29, 44, 55, 63, 91, 152, 175, 245, 257, 309, 319, 369, 414, 446, 468, 521, 527, 550, 585, 631, 638, 665, 688, 725, 761, 823, 826, 854, 867, 874, 893, 934, 988, 998, 1007, 1036, 1051, 1097, 1120, 1133, 1175, 1197, 1223, 1240, 1274, 1319, 1323, 1340, 1386, 1393, 1404, 1429, 1440, 1459, 1490, 1531, 1585, 1647, 1651, 1700, 1812, 3044, 3062, 3096, 3100, 3122, 3195, 3196, 3236, 3236, 3771
Zero-point energy: 516 kJ/mol
Entropy at 298.15 K (vibrations below 60 cm^-1 counted as 60): 510.2 J/(mol K)
Rotational constants (GHz): 1.116, 0.242, 0.228

26
C10H10N2O4
O 0.7155 2.3871 0.0629
C 1.8885 2.5501 -0.1535
O 2.4390 3.7717 -0.2915
C 2.9159 1.4589 -0.2768
C 2.2642 0.0978 -0.4413
N 1.6444 0.0472 -1.7561
C 0.4190 -0.2694 -1.8804
C -0.5432 -0.6912 -0.8293
C -0.2740 -1.7610 0.0256
C -1.1996 -2.1491 0.9845
C -2.3926 -1.4497 1.0698
N -3.3750 -1.8510 2.0853
O -4.4466 -1.2645 2.0988
O -3.0597 -2.7468 2.8545
C -2.6963 -0.3903 0.2287
C -1.7637 -0.0220 -0.7291
H 1.7230 4.4080 -0.1699
H 3.5277 1.4878 0.6268
H 3.5679 1.6837 -1.1192
H 3.0396 -0.6685 -0.4104
H 1.5682 -0.0739 0.3813
H 0.0078 -0.2075 -2.8869
H 0.6578 -2.3008 -0.0675
H -1.0142 -2.9737 1.6539
H -3.6392 0.1221 0.3326
H -1.9745 0.8050 -1.3929

O=C(O)CC/N=C/c1ccncc1, C9H10N2O2:

Harmonic vibrations (cm^-1): 29, 34, 54, 98, 112, 160, 243, 280, 330, 378, 385, 442, 504, 524, 558, 628, 639, 671, 676, 751, 821, 833, 874, 894, 911, 966, 988, 1006, 1008, 1020, 1083, 1084, 1090, 1104, 1176, 1230, 1238, 1252, 1264, 1270, 1324, 1353, 1382, 1411, 1429, 1443, 1461, 1498, 1530, 1607, 1647, 1704, 1814, 3017, 3042, 3061, 3092, 3122, 3173, 3178, 3192, 3215, 3768
Zero-point energy: 479 kJ/mol
Entropy at 298.15 K (vibrations below 60 cm^-1 counted as 60): 454.7 J/(mol K)
Rotational constants (GHz): 1.804, 0.350, 0.340

23
C9H10N2O2
O 2.7130 1.0033 -0.0253
C 2.8932 0.2337 -0.9332
O 3.3761 0.6217 -2.1290
C 2.6480 -1.2492 -0.8851
C 1.7392 -1.6356 0.2687
N 0.3888 -1.1798 -0.0049
C -0.0859 -0.2977 0.7768
C -1.4365 0.2564 0.5945
C -2.2807 -0.1669 -0.4309
C -3.5399 0.4030 -0.5308
N -4.0049 1.3440 0.3014
C -3.1881 1.7420 1.2770
C -1.9069 1.2340 1.4641
H 3.5280 1.5732 -2.0656
H 3.6219 -1.7317 -0.7825
H 2.2274 -1.5702 -1.8364
H 2.1322 -1.2256 1.2043
H 1.7153 -2.7224 0.3450
H 0.4905 0.0974 1.6188
H -1.9495 -0.9244 -1.1256
H -4.2171 0.0935 -1.3161
H -3.5756 2.5034 1.9413
H -1.2883 1.5979 2.2735

O=C(O)CC/N=C\c1ccncc1, C9H10N2O2:

Harmonic vibrations (cm^-1): 17, 37, 46, 94, 101, 197, 225, 278, 324, 380, 436, 449, 496, 521, 580, 625, 663, 674, 703, 752, 801, 825, 858, 888, 892, 933, 984, 1004, 1006, 1008, 1051, 1091, 1096, 1108, 1173, 1224, 1239, 1243, 1260, 1274, 1323, 1354, 1393, 1410, 1429, 1443, 1458, 1488, 1528, 1600, 1644, 1702, 1815, 3043, 3062, 3095, 3102, 3120, 3174, 3176, 3198, 3200, 3770
Zero-point energy: 479 kJ/mol
Entropy at 298.15 K (vibrations below 60 cm^-1 counted as 60): 452.9 J/(mol K)
Rotational constants (GHz): 1.601, 0.444, 0.406

23
C9H10N2O2
O 1.5436 0.9464 1.3619
C 2.0746 -0.0222 1.8398
O 2.9308 0.0571 2.8778
C 1.9040 -1.4392 1.3666
C 0.7436 -1.5677 0.3969
N -0.4938 -1.3805 1.1384
C -1.3768 -0.5640 0.7248
C -1.3816 0.2529 -0.5154
C -1.6354 1.6192 -0.4351
C -1.6520 2.3709 -1.6021
N -1.4618 1.8562 -2.8198
C -1.2398 0.5419 -2.8894
C -1.1860 -0.2940 -1.7806
H 2.9988 0.9940 3.1009
H 1.7591 -2.0818 2.2334
H 2.8409 -1.7380 0.8928
H 0.7371 -2.5802 -0.0086
H 0.8739 -0.8620 -0.4249
H -2.2419 -0.4252 1.3712
H -1.7990 2.0947 0.5219
H -1.8297 3.4376 -1.5602
H -1.0982 0.1367 -3.8830
H -1.0105 -1.3529 -1.9072